Distorted molecules, calculated positions (Å) and forces (kcal/mol/Å, ±0.2). Atoms in the order of the SMILES, hydrogens last

N[C@H]1CC[C@H](c2ccc(F)cc2)C1=O:

Energy above the relaxed shape: 67.0 kcal/mol

26
positions, forces
N 1.504 -1.865 2.958 -24.4 64.1 61.3
C 0.581 -1.043 2.241 77.9 53.2 36.7
C 0.745 0.493 2.626 -158.2 -35.1 12.8
C -0.045 1.092 1.435 47.0 69.0 -14.0
C 0.570 0.365 0.210 65.5 19.5 82.5
C -0.162 0.392 -0.971 -10.6 -45.1 -179.2
C -1.252 1.143 -1.315 -57.0 62.3 82.7
C -1.982 1.250 -2.482 127.1 -131.3 -54.7
C -1.506 0.332 -3.536 -40.1 64.9 35.7
F -2.185 0.325 -4.711 9.7 -5.2 11.8
C -0.357 -0.404 -3.379 -13.8 25.2 14.3
C 0.326 -0.328 -2.181 -17.3 9.3 51.1
C 0.910 -0.978 0.828 20.1 -149.3 -133.9
O 1.290 -2.084 0.104 -37.6 138.2 92.1
H 1.166 -2.087 3.890 5.7 -5.3 -12.0
H 1.773 -2.605 2.447 23.0 -78.0 -43.3
H -0.423 -1.285 2.362 -47.2 -11.0 1.0
H 0.128 0.723 3.572 28.2 -9.5 -26.0
H 1.686 0.821 2.740 79.2 21.0 2.2
H -1.109 0.931 1.432 -8.4 -6.9 11.0
H 0.108 2.263 1.351 -8.0 -53.2 2.7
H 1.599 0.813 -0.003 -22.7 -7.6 9.8
H -1.720 1.766 -0.471 18.3 -17.8 -25.6
H -2.850 1.695 -2.586 -89.0 56.5 -7.7
H 0.000 -0.922 -4.220 13.1 -18.9 -16.8
H 1.197 -0.922 -2.102 19.2 -8.9 5.5

C#CC[C@H](CN)c1ccc(C)cc1:

Energy above the relaxed shape: 103.3 kcal/mol

28
positions, forces
C 0.424 -3.835 3.043 20.6 -6.8 36.9
C 0.043 -2.897 2.376 14.0 -70.5 61.8
C -0.557 -2.035 1.513 79.2 71.5 -80.8
C 0.637 -0.927 1.020 -50.6 -6.1 -12.5
C 1.123 -0.097 2.208 -29.0 74.4 -72.5
N 2.152 0.955 1.795 128.8 -230.8 297.2
C 0.117 -0.030 -0.119 -0.8 -41.9 57.1
C 0.688 -0.178 -1.354 2.0 30.1 -138.3
C 0.218 0.613 -2.493 -91.4 14.4 206.1
C -0.990 1.553 -2.135 139.7 -49.3 -216.5
C -1.448 2.356 -3.299 -38.7 47.8 -56.2
C -1.526 1.603 -1.011 -67.6 -4.1 218.6
C -0.955 0.772 0.104 -45.5 51.8 -42.1
H 0.841 -4.443 3.872 -13.3 15.4 -32.3
H -1.293 -1.420 1.807 -62.1 41.7 42.7
H -0.924 -2.528 0.663 -6.1 -16.2 -32.2
H 1.414 -1.557 0.625 14.0 -3.2 -1.7
H 0.267 0.525 2.571 13.4 -20.3 4.2
H 1.426 -0.827 2.847 32.8 -26.6 60.8
H 3.016 0.439 1.533 -19.7 17.6 5.4
H 1.873 1.362 1.132 -121.5 174.5 -283.7
H 1.429 -0.938 -1.691 -7.9 12.8 27.2
H 0.582 0.555 -3.408 35.9 -4.9 -92.4
H -2.336 1.911 -3.935 40.4 8.8 30.7
H -0.646 2.655 -4.087 -26.6 -16.7 36.3
H -1.897 3.340 -2.932 14.6 -25.5 -10.3
H -2.394 2.328 -0.747 35.7 -33.0 -14.1
H -1.485 0.859 1.049 9.9 -4.9 0.5

COCC#[N+][O-]:

Energy above the relaxed shape: 29.1 kcal/mol

11
positions, forces
C -1.473 0.063 0.063 -75.8 -12.5 -77.8
O -0.665 -1.059 0.234 13.8 5.3 13.0
C 0.588 -0.668 0.744 -2.2 -3.2 -0.5
C 1.372 0.067 -0.307 -116.0 -181.2 247.1
N 1.727 0.707 -1.087 134.0 238.3 -299.0
O 2.154 1.478 -2.066 -29.9 -57.1 73.1
H -1.092 0.716 -0.795 -7.7 -12.0 31.4
H -1.713 0.621 0.963 7.9 0.8 4.0
H -2.525 -0.384 -0.380 58.1 27.5 28.6
H 0.447 -0.117 1.707 9.5 2.3 -21.8
H 1.098 -1.582 0.981 8.5 -8.2 2.0

CC(=O)COCN(C)C:

Energy above the relaxed shape: 3.6 kcal/mol

22
positions, forces
C 2.724 -0.901 0.175 -0.4 -0.2 -0.4
C 2.645 0.507 0.686 -0.5 1.5 2.9
O 3.594 1.096 1.153 0.3 -0.3 -0.7
C 1.312 1.225 0.584 -11.8 20.1 45.0
O 0.290 0.336 0.216 3.1 3.0 2.1
C -0.960 1.011 0.049 -1.4 0.2 -0.5
N -1.984 0.120 -0.356 0.3 -0.1 -0.8
C -2.295 -0.888 0.643 0.6 0.2 0.1
C -1.739 -0.472 -1.661 -0.5 0.8 0.4
H 2.403 -0.935 -0.866 0.1 -0.1 0.0
H 3.741 -1.265 0.276 -0.1 0.1 0.1
H 2.032 -1.532 0.732 0.0 0.1 0.0
H 1.090 1.751 1.645 10.9 -24.9 -51.3
H 1.429 2.025 -0.160 -1.1 0.8 2.6
H -0.837 1.791 -0.709 0.1 0.0 0.1
H -1.239 1.475 1.000 0.5 -0.1 0.2
H -2.480 -0.403 1.599 -0.1 -0.1 0.3
H -1.487 -1.618 0.772 -0.3 0.1 0.0
H -3.198 -1.418 0.345 -0.1 -0.3 -0.1
H -2.635 -0.998 -1.987 -0.1 -0.2 0.0
H -0.902 -1.178 -1.655 0.4 -0.4 0.0
H -1.524 0.316 -2.382 0.0 -0.1 0.0

CN(C)[C@](N)(C#N)Cc1ccc(Cl)cc1:

Energy above the relaxed shape: 18.0 kcal/mol

29
positions, forces
C 0.801 2.161 2.123 -8.2 -11.3 67.3
N 1.538 1.524 1.121 30.1 1.7 -69.7
C 2.383 2.588 0.411 -1.6 -63.2 22.4
C 0.671 0.814 0.124 42.8 -33.9 40.7
N 1.595 0.175 -0.818 -16.6 -29.6 -20.3
C -0.179 1.711 -0.605 -65.5 74.3 -55.3
N -0.882 2.494 -1.165 47.2 -53.0 39.2
C -0.185 -0.227 0.916 -50.7 28.7 -51.8
C -0.883 -1.193 -0.061 12.7 4.7 42.7
C -2.063 -0.842 -0.658 -12.9 -19.6 -22.0
C -2.705 -1.778 -1.507 -26.7 47.1 -5.2
C -2.157 -3.004 -1.712 37.5 2.6 15.1
Cl -2.861 -4.098 -2.739 -24.1 -30.6 -30.7
C -0.940 -3.367 -1.106 -18.0 -34.7 -4.8
C -0.392 -2.495 -0.224 42.2 14.9 16.7
H 1.479 2.722 2.791 -6.5 -2.4 -10.5
H 0.333 1.401 2.785 3.8 11.6 -7.6
H 0.028 2.803 1.771 -17.2 20.2 -8.7
H 1.764 3.362 0.085 -22.6 34.2 -14.4
H 3.064 2.923 1.166 11.1 7.6 3.9
H 2.896 2.120 -0.425 0.3 3.3 3.3
H 1.041 -0.445 -1.468 17.2 24.1 19.6
H 2.199 -0.482 -0.306 -7.8 12.4 -0.2
H -0.952 0.311 1.499 5.2 -6.0 -6.6
H 0.441 -0.700 1.588 32.7 -26.7 28.2
H -2.484 0.128 -0.489 -5.3 7.3 -1.6
H -3.626 -1.480 -2.071 20.9 -9.3 17.5
H -0.549 -4.398 -1.253 -6.5 23.3 2.1
H 0.522 -2.770 0.334 -13.3 2.2 -9.4

C=C[C@H](Oc1ccccc1)S/C=C\C#CC:

Energy above the relaxed shape: 50.6 kcal/mol

30
positions, forces
C -3.232 -1.715 1.009 -63.3 -86.6 84.5
C -2.354 -1.094 1.659 138.2 87.2 61.9
C -1.445 0.014 1.071 3.6 -46.0 -11.8
O -1.858 0.141 -0.240 22.9 60.5 -45.8
C -1.403 1.352 -1.011 -35.0 -84.3 32.4
C -0.660 2.311 -0.430 25.1 73.2 -27.8
C -0.324 3.474 -1.243 -59.2 -109.9 -9.9
C -0.766 3.493 -2.569 40.2 73.8 24.6
C -1.551 2.525 -3.083 -5.8 -67.6 21.2
C -1.828 1.362 -2.326 -5.4 16.6 -4.4
S 0.438 -0.442 1.206 -42.1 10.2 1.7
C 0.385 -1.957 0.316 -13.6 63.2 30.1
C 1.510 -2.597 0.219 -6.3 -128.9 -72.0
C 2.767 -2.318 0.712 -138.9 -32.1 -58.3
C 3.758 -2.002 1.182 188.5 49.8 93.2
C 5.060 -1.663 1.823 6.2 2.7 -36.7
H -3.464 -1.540 0.080 -28.6 21.2 -111.7
H -3.809 -2.427 1.613 1.8 -0.1 -17.1
H -1.963 -1.261 2.675 -23.1 -9.4 -6.6
H -1.531 0.900 1.661 -0.3 17.4 7.5
H -0.300 2.281 0.569 2.0 -3.7 12.7
H 0.225 4.193 -0.807 42.2 57.3 25.4
H -0.442 4.393 -3.140 -13.0 -21.9 3.5
H -1.817 2.512 -4.085 -13.9 5.4 -38.7
H -2.384 0.494 -2.689 3.9 11.9 -1.0
H -0.543 -2.213 -0.116 -15.9 -11.0 -8.6
H 1.359 -3.640 -0.381 17.5 55.6 31.3
H 4.990 -1.436 2.871 -6.2 2.0 7.8
H 5.514 -0.800 1.293 -9.5 -6.1 10.0
H 5.812 -2.454 1.687 -11.9 -0.4 2.6